Calculated forces (eV/Å, ±0.009) and positions (Å), distorted molecules. Atoms in the order of the SMILES, hydrogens last

## N#C[C@@H](CCl)N=O

Energy above the relaxed shape: 2.575 eV

atom	Fx (eV/Å)	Fy (eV/Å)	Fz (eV/Å)	x (Å)	y (Å)	z (Å)
N1	0.332	0.286	-0.426	1.002	-0.990	-2.333
C2	-0.460	-1.573	0.822	0.638	-0.767	-1.258
C3	0.292	6.786	-2.267	-0.002	-0.618	0.007
C4	-8.332	-0.978	-2.887	0.630	0.930	0.651
Cl5	-0.186	0.443	1.639	-0.229	1.122	2.103
N6	7.578	7.087	-5.821	-1.546	-0.160	-0.236
O7	-7.885	-7.141	5.390	-2.248	-0.822	0.250
H8	0.639	-3.353	2.642	-0.131	-1.115	0.860
H9	0.564	-0.308	0.010	0.326	1.721	-0.039
H10	7.458	-1.249	0.897	1.519	0.626	0.677

## C=C(/C=C\[C@@H]1CO1)[N+](=O)[O-]

Energy above the relaxed shape: 9.537 eV

atom	Fx (eV/Å)	Fy (eV/Å)	Fz (eV/Å)	x (Å)	y (Å)	z (Å)
C1	-14.427	-12.081	-0.032	-0.357	-1.590	0.844
C2	17.442	12.632	1.223	0.587	-0.961	0.850
C3	-5.131	-3.923	3.319	1.383	0.014	-0.052
C4	-4.225	1.746	-2.655	0.750	0.881	-0.726
C5	3.712	-0.993	3.837	-0.807	1.047	-0.825
C6	2.078	-0.898	-5.666	-1.537	1.249	-1.985
O7	-1.243	3.638	3.416	-1.009	2.326	-1.372
N8	-40.746	-27.081	-18.638	1.344	-0.990	2.334
O9	40.460	24.695	18.623	2.096	-0.578	2.720
O10	0.230	0.772	0.554	0.761	-2.035	2.910
H11	0.105	1.686	0.152	-0.617	-2.476	1.462
H12	-1.626	0.105	-2.692	-0.851	-1.648	-0.043
H13	5.359	-0.003	0.456	2.334	-0.018	0.143
H14	0.505	0.782	-0.532	1.240	1.587	-1.338
H15	0.860	0.691	-0.681	-1.421	0.734	0.065
H16	-1.598	-1.855	-0.382	-0.887	1.331	-2.887
H17	-1.755	0.088	-0.303	-2.549	1.010	-1.983

## C=C(C)[C@H]1CC[C@H](C#CC)CC1

Energy above the relaxed shape: 1.905 eV

atom	Fx (eV/Å)	Fy (eV/Å)	Fz (eV/Å)	x (Å)	y (Å)	z (Å)
C1	1.871	-3.720	1.863	-2.082	3.061	-1.592
C2	-3.602	1.743	-2.381	-2.039	1.745	-1.150
C3	0.185	0.580	-0.008	-3.348	0.905	-1.303
C4	2.269	1.328	1.116	-0.878	1.048	-0.629
C5	2.143	3.289	2.531	-1.075	0.605	0.805
C6	-4.765	-4.818	-1.078	0.311	0.135	1.453
C7	-2.108	1.444	-1.699	0.783	-1.124	0.613
C8	6.191	-2.871	1.822	1.962	-1.614	1.177
C9	-4.344	1.604	-0.973	3.076	-2.079	1.558
C10	2.631	5.595	-3.121	4.275	-2.647	2.173
C11	-2.407	-1.256	2.617	0.964	-0.670	-0.939
C12	0.685	-0.907	0.239	-0.382	-0.115	-1.447
H13	0.311	0.958	-0.233	-1.146	3.550	-1.454
H14	-1.060	0.617	-0.484	-2.937	3.514	-1.982
H15	1.401	-1.071	0.713	-4.203	1.517	-1.770
H16	-0.270	0.264	-0.240	-3.635	0.549	-0.302
H17	-0.231	0.719	-0.031	-3.151	-0.033	-1.863
H18	-0.586	-0.635	-0.217	-0.043	1.811	-0.585
H19	-1.100	-1.552	0.527	-1.859	-0.078	0.830
H20	0.120	-1.664	-1.561	-1.364	1.528	1.492
H21	0.513	1.153	-0.557	0.103	-0.310	2.461
H22	2.337	2.447	0.273	0.985	0.875	1.352
H23	0.873	1.035	-0.051	-0.029	-1.925	0.650
H24	-0.792	-4.386	2.216	4.135	-3.524	2.582
H25	-1.005	-0.084	1.172	5.063	-2.743	1.343
H26	-0.659	-0.968	-0.542	4.741	-1.901	2.886
H27	0.127	-0.794	-0.619	1.284	-1.521	-1.485
H28	1.374	1.552	-0.058	1.730	0.028	-0.972
H29	-0.291	0.159	-1.021	-0.196	0.207	-2.445
H30	0.187	0.242	-0.214	-1.121	-0.932	-1.429